Conformers, calculated (gas phase, atoms numbered as in the SMILES, hydrogens last, machine-learned potential, ±0.4 kJ/mol)

FC(F)(F)O[C@H]1CN[C@@H]2[C@@H](CSCN2CNC2CCCCC2)SC1

conformer: shape, ΔE (kJ/mol)
- 1: F1-C2-O5-C6 62°; C2-O5-C6-C7 104°; C13-N14-C15-N16 81°; N14-C15-N16-C17 169°; C15-N16-C17-C18 160°; N8 on C9 axial; S23 on C10 equatorial; C15 on N14 axial; N16 on C17 axial, 0.00
- 2: F1-C2-O5-C6 58°; C2-O5-C6-C7 122°; C13-N14-C15-N16 -163°; N14-C15-N16-C17 47°; C15-N16-C17-C18 58°, 23.58
- 3: F1-C2-O5-C6 58°; C2-O5-C6-C7 138°; C13-N14-C15-N16 65°; N14-C15-N16-C17 -168°; C15-N16-C17-C18 80°, 34.31
- 4: F1-C2-O5-C6 58°; C2-O5-C6-C7 129°; C13-N14-C15-N16 68°; N14-C15-N16-C17 179°; C15-N16-C17-C18 76°, 41.46
- 5: F1-C2-O5-C6 177°; C2-O5-C6-C7 136°; C13-N14-C15-N16 -160°; N14-C15-N16-C17 64°; C15-N16-C17-C18 -80°, 42.08

C#C[C@H]1C(=O)N[C@@H]1CCO

- 1: N6-C7-C8-C9 75°; C7-C8-C9-O10 -59°; C8-C9-O10-H19 -177°, 0.00
- 2: N6-C7-C8-C9 72°; C7-C8-C9-O10 -60°; C8-C9-O10-H19 -72°, 2.33
- 3: N6-C7-C8-C9 -165°; C7-C8-C9-O10 -57°; C8-C9-O10-H19 85°, 6.56
- 4: N6-C7-C8-C9 -45°; C7-C8-C9-O10 73°; C8-C9-O10-H19 -63°, 8.41

CC(C)n1ccc(CB(O)O)c1

- 1: C1-C2-N4-C5 110°; C6-C7-C8-B9 -66°; C7-C8-B9-O10 -176°; C8-B9-O10-H24 -180°; C8-B9-O11-H25 0°, 0.00
- 2: C1-C2-N4-C5 -70°; C6-C7-C8-B9 -66°; C7-C8-B9-O10 -176°; C8-B9-O10-H24 -180°; C8-B9-O11-H25 0°, 0.72
- 3: C1-C2-N4-C5 115°; C6-C7-C8-B9 -94°; C7-C8-B9-O10 -10°; C8-B9-O10-H24 2°; C8-B9-O11-H25 179°, 1.75
- 4: C1-C2-N4-C5 106°; C6-C7-C8-B9 -64°; C7-C8-B9-O10 -179°; C8-B9-O10-H24 0°; C8-B9-O11-H25 1°, 8.87
- 5: C1-C2-N4-C5 61°; C6-C7-C8-B9 -66°; C7-C8-B9-O10 -175°; C8-B9-O10-H24 1°; C8-B9-O11-H25 0°, 9.39

C=CO[C@H](/C=C\c1ccncc1)OC(F)(F)F

- 1: C1-C2-O3-C4 -174°; C2-O3-C4-C5 -170°; O3-C4-C5-C6 103°; C5-C6-C7-C8 141°; O3-C4-O13-C14 -138°, 0.00
- 2: C1-C2-O3-C4 6°; C2-O3-C4-C5 -87°; O3-C4-C5-C6 128°; C5-C6-C7-C8 44°; O3-C4-O13-C14 -86°, 0.49
- 3: C1-C2-O3-C4 -10°; C2-O3-C4-C5 -161°; O3-C4-C5-C6 144°; C5-C6-C7-C8 -143°; O3-C4-O13-C14 51°, 2.07

CC(C)(C)[C@H]1C[C@H](C(=O)N[C@H]2C[C@H](C(=O)N3CCCC3)CN2)CN1

- 1: C1-C2-C5-C6 -176°; C6-C7-C8-O9 -63°; C7-C8-N10-C11 180°; C8-N10-C11-C12 70°; C12-C13-C14-O15 -89°, 0.00
- 2: C1-C2-C5-C6 -64°; C6-C7-C8-O9 100°; C7-C8-N10-C11 178°; C8-N10-C11-C12 -56°; C12-C13-C14-O15 -69°; hydrogen bond N10-H···N24 2.03 Å, 4.23
- 3: C1-C2-C5-C6 -56°; C6-C7-C8-O9 -50°; C7-C8-N10-C11 179°; C8-N10-C11-C12 -65°; C12-C13-C14-O15 -31°; hydrogen bond N22-H···O9 2.21 Å, 8.06
- 4: C1-C2-C5-C6 65°; C6-C7-C8-O9 -48°; C7-C8-N10-C11 -174°; C8-N10-C11-C12 -46°; C12-C13-C14-O15 -83°, 9.29
- 5: C1-C2-C5-C6 173°; C6-C7-C8-O9 -45°; C7-C8-N10-C11 -179°; C8-N10-C11-C12 -66°; C12-C13-C14-O15 -17°; hydrogen bond N22-H···O9 2.21 Å, 12.04

CC(C)(C)[C@H]1C[C@@H](C(=O)N[C@H]2C[C@H](C(=O)N3CCCC3)CN2)CN1

- 1: C1-C2-C5-C6 177°; C6-C7-C8-O9 -117°; C7-C8-N10-C11 174°; C8-N10-C11-C12 174°; C12-C13-C14-O15 -78°; hydrogen bond N10-H···N24 2.14 Å, 0.00
- 2: C1-C2-C5-C6 171°; C6-C7-C8-O9 38°; C7-C8-N10-C11 178°; C8-N10-C11-C12 67°; C12-C13-C14-O15 -88°, 1.04
- 3: C1-C2-C5-C6 -66°; C6-C7-C8-O9 49°; C7-C8-N10-C11 176°; C8-N10-C11-C12 75°; C12-C13-C14-O15 -89°, 4.34
- 4: C1-C2-C5-C6 56°; C6-C7-C8-O9 54°; C7-C8-N10-C11 175°; C8-N10-C11-C12 80°; C12-C13-C14-O15 -32°, 7.25
- 5: C1-C2-C5-C6 175°; C6-C7-C8-O9 33°; C7-C8-N10-C11 -168°; C8-N10-C11-C12 -53°; C12-C13-C14-O15 -92°, 17.23